Vibrations (computed, gas phase, harmonic):

C#Cc1cccc(NC(=O)CS(C)(=O)=O)c1, C11H11NO3S:

Vibrational wavenumbers, cm⁻¹: 22, 36, 54, 65, 106, 130, 140, 190, 205, 239, 254, 284, 324, 342, 361, 384, 449, 470, 471, 506, 532, 540, 600, 621, 633, 663, 688, 697, 704, 734, 794, 811, 816, 893, 906, 930, 933, 975, 991, 1002, 1003, 1018, 1112, 1129, 1180, 1188, 1192, 1259, 1276, 1280, 1341, 1348, 1359, 1379, 1436, 1444, 1460, 1462, 1525, 1604, 1637, 1660, 1755, 2168, 3060, 3074, 3160, 3168, 3174, 3182, 3195, 3214, 3258, 3463, 3532
Zero-point energy: 533.5 kJ/mol
Entropy at 298.15 K (vibrations below 60 cm^-1 counted as 60): 524.2 J/(mol K)
Rotational constants (GHz): 0.940, 0.240, 0.203

C#Cc1cccc(NC(=O)CS)c1, C10H9NOS:

Vibrational wavenumbers, cm⁻¹: 28, 59, 75, 91, 137, 147, 212, 248, 287, 319, 362, 411, 468, 470, 486, 535, 561, 615, 629, 660, 666, 677, 702, 764, 783, 812, 820, 888, 920, 932, 1002, 1004, 1013, 1019, 1111, 1181, 1189, 1212, 1255, 1276, 1279, 1335, 1345, 1440, 1448, 1525, 1587, 1631, 1656, 1750, 2166, 2703, 3080, 3148, 3180, 3195, 3214, 3255, 3462, 3559
Zero-point energy: 430.6 kJ/mol
Entropy at 298.15 K (vibrations below 60 cm^-1 counted as 60): 468.9 J/(mol K)
Rotational constants (GHz): 1.280, 0.350, 0.277

C#Cc1cccc(NC(=O)CSC)c1, C11H11NOS:

Vibrational wavenumbers, cm⁻¹: 24, 44, 61, 92, 108, 139, 145, 176, 214, 254, 271, 319, 362, 415, 468, 470, 492, 535, 576, 615, 630, 661, 672, 680, 703, 729, 781, 806, 811, 878, 887, 920, 932, 982, 1000, 1004, 1013, 1018, 1110, 1176, 1187, 1193, 1249, 1266, 1280, 1335, 1345, 1363, 1439, 1444, 1478, 1491, 1524, 1585, 1631, 1655, 1751, 2166, 3045, 3066, 3127, 3134, 3152, 3180, 3194, 3214, 3254, 3462, 3540
Zero-point energy: 508.0 kJ/mol
Entropy at 298.15 K (vibrations below 60 cm^-1 counted as 60): 498.2 J/(mol K)
Rotational constants (GHz): 1.080, 0.310, 0.254

C#Cc1cccc(NC(=O)Cc2ccccc2)c1, C16H13NO:

Vibrational wavenumbers, cm⁻¹: 14, 30, 39, 43, 75, 104, 138, 170, 224, 252, 314, 323, 362, 363, 410, 448, 469, 471, 535, 540, 547, 611, 619, 623, 629, 632, 660, 675, 701, 714, 758, 796, 811, 847, 864, 887, 917, 932, 934, 938, 992, 998, 1004, 1010, 1017, 1020, 1050, 1100, 1110, 1174, 1182, 1188, 1200, 1204, 1231, 1246, 1279, 1327, 1332, 1338, 1346, 1364, 1437, 1467, 1488, 1524, 1534, 1582, 1631, 1632, 1654, 1655, 1749, 2166, 3065, 3113, 3172, 3175, 3176, 3190, 3193, 3199, 3210, 3213, 3256, 3463, 3601
Zero-point energy: 644.1 kJ/mol
Entropy at 298.15 K (vibrations below 60 cm^-1 counted as 60): 527.5 J/(mol K)
Rotational constants (GHz): 0.620, 0.251, 0.191

C=CCC(=O)Nc1cccc(-c2ccccc2)c1, C16H15NO:

Vibrational wavenumbers, cm⁻¹: 20, 41, 61, 67, 78, 81, 99, 161, 197, 260, 266, 304, 346, 369, 394, 412, 413, 466, 517, 523, 591, 609, 618, 622, 633, 649, 708, 710, 719, 769, 774, 803, 860, 900, 907, 924, 927, 944, 951, 960, 985, 989, 991, 1006, 1013, 1018, 1028, 1047, 1073, 1103, 1120, 1126, 1173, 1187, 1204, 1215, 1248, 1275, 1294, 1305, 1313, 1330, 1337, 1346, 1363, 1453, 1458, 1477, 1486, 1514, 1536, 1581, 1623, 1643, 1651, 1657, 1688, 1755, 3052, 3116, 3142, 3157, 3169, 3178, 3182, 3189, 3192, 3198, 3204, 3208, 3238, 3250, 3599
Zero-point energy: 707.8 kJ/mol
Entropy at 298.15 K (vibrations below 60 cm^-1 counted as 60): 534.7 J/(mol K)
Rotational constants (GHz): 0.953, 0.194, 0.165

C=CCC(=O)Nc1cccc(C(C)(C)C)c1, C14H19NO:

Vibrational wavenumbers, cm⁻¹: 21, 36, 64, 71, 75, 103, 123, 185, 233, 238, 260, 277, 318, 323, 331, 339, 360, 387, 391, 397, 472, 477, 523, 536, 591, 615, 626, 656, 698, 716, 761, 796, 844, 899, 915, 934, 941, 948, 950, 957, 964, 972, 984, 988, 1015, 1028, 1049, 1055, 1117, 1125, 1144, 1193, 1221, 1245, 1246, 1259, 1279, 1304, 1308, 1329, 1331, 1356, 1401, 1401, 1430, 1454, 1466, 1477, 1487, 1492, 1496, 1510, 1513, 1515, 1527, 1583, 1642, 1657, 1689, 1752, 3027, 3027, 3032, 3052, 3101, 3102, 3108, 3109, 3116, 3117, 3119, 3142, 3156, 3167, 3192, 3216, 3238, 3249, 3598
Zero-point energy: 791.1 kJ/mol
Entropy at 298.15 K (vibrations below 60 cm^-1 counted as 60): 539.3 J/(mol K)
Rotational constants (GHz): 1.084, 0.265, 0.225